Geometry (computed, isolated molecules, Å, at the energy minimum)

25
C7H13NO3Si
O -2.3577 -0.0045 -1.6308
H 2.6818 -0.8632 -1.5038
O -3.8009 -0.7974 0.7648
C -0.4014 -0.7127 -0.3803
Si 1.0818 0.4556 -0.1616
C 2.6513 -0.4876 -0.4803
H 3.5238 0.1505 -0.3322
H 1.8538 1.8058 1.7563
H -3.2980 0.1650 -1.5091
C -2.6083 -0.8854 0.6061
H 0.1038 1.6351 1.8012
H -1.7259 0.9682 0.0773
C -1.7738 -0.0410 -0.3520
H -0.2844 -1.2301 -1.3363
C 0.8600 1.8395 -1.3908
H 1.6655 2.5692 -1.2951
N -1.7524 -1.7572 1.2346
H 2.7253 -1.3400 0.1943
H -0.0843 2.3653 -1.2451
O 0.4108 -2.5053 1.0725
C 1.0342 1.1061 1.5868
H 1.1375 0.2937 2.3077
C -0.4648 -1.7665 0.6981
H 0.8716 1.4594 -2.4131
H -2.0492 -2.4224 1.9307
SMILES: C[Si](C)(C)[C@H]1C(=O)NC(=O)[C@@H]1O

25
C7H13NO2SSi
H -2.2004 -2.8462 -0.7462
H 1.6863 1.8304 1.9681
S -1.2202 -2.4613 0.0831
C -1.8421 -0.7624 0.2121
H -0.9481 0.6202 1.6618
H -2.6794 -0.7637 0.9123
Si 1.0496 0.0670 0.3556
O -0.9349 2.6711 -0.1269
C -2.4190 -0.2933 -1.1194
C -1.2564 1.5142 -0.2363
H 1.0265 0.5906 -2.0628
H 2.9637 1.5377 0.7898
H 1.5438 2.5000 0.3465
H 0.8752 -1.1523 -1.7961
C 1.6573 -1.3255 1.4384
H 2.7495 -1.3125 1.4313
H 2.4432 -0.3583 -1.6276
C 1.3720 -0.2455 -1.4523
H -2.4206 1.6175 -1.9947
C 1.8833 1.6352 0.9130
H 1.3377 -1.1865 2.4725
C -0.8406 0.3364 0.6136
H 1.3314 -2.3088 1.1085
N -2.0798 1.0326 -1.2487
O -3.0779 -0.9367 -1.8956
SMILES: C[Si](C)(C)[C@H]1C(=O)NC(=O)[C@H]1S

27
C7H15NO2Si2
H 2.7667 0.5273 0.7062
H 0.2802 1.2150 -2.7250
H -1.2908 1.0412 -1.9488
H 2.5424 -0.3997 -0.7785
H 2.8912 1.3216 -0.8598
O -2.1989 -2.8721 -0.0497
N -2.5548 -0.6535 0.4334
C 2.3470 0.5579 -0.3000
C -0.4553 -1.5025 0.9891
H -0.0454 0.4060 2.0186
C -1.8099 -1.8146 0.3825
H -0.5286 -1.8885 2.0138
C 0.4084 2.8351 0.1608
H 1.0038 -2.3338 -1.2328
H 0.8965 3.4428 -0.6032
H 0.5539 -3.9861 0.4729
C -0.2575 0.6913 -1.9329
Si 0.8920 -2.5785 0.2169
H -3.5241 -0.6123 0.1632
H 2.1774 -2.2629 0.8679
C -1.8651 0.4468 0.9212
H 0.8998 3.0408 1.1131
O -2.3689 1.5248 1.1277
H -0.2548 -0.3714 -2.1790
H -0.6310 3.1471 0.2465
C -0.4146 0.0448 1.0575
Si 0.5405 1.0332 -0.2815
SMILES: C[Si](C)(C)[C@H]1C(=O)NC(=O)[C@H]1[SiH3]

27
C7H15NO2Si2
O 0.6997 0.5715 2.7136
Si -3.1699 0.1441 -0.0220
C 0.0283 0.8238 1.7417
C -1.3842 0.7180 -0.2141
N -0.4505 2.0857 1.4255
H 1.4361 1.4498 -1.4658
C -1.2360 2.1352 0.2879
H -0.8681 -0.9882 1.1183
H -0.2407 2.9011 1.9779
C 0.4828 -1.7084 -1.7791
C -0.4094 -0.1145 0.6468
H -1.1487 0.7204 -1.2806
C 2.0595 0.7706 -0.8816
H -3.2248 -1.2749 -0.4247
H 2.4419 -1.2509 1.6900
H -3.5264 0.2582 1.4057
H 1.5813 -2.6818 1.1267
H -4.0845 0.9444 -0.8511
H -0.1060 -1.0952 -2.4622
H 1.3197 -2.1185 -2.3464
H 2.9037 0.4791 -1.5080
O -1.7118 3.1394 -0.1826
H 3.0381 -2.1518 0.2858
H 2.4556 1.3252 -0.0294
H -0.1395 -2.5444 -1.4563
C 2.1412 -1.8042 0.8008
Si 1.1125 -0.7336 -0.3169
SMILES: C[Si](C)(C)[C@H]1C(=O)NC(=O)[C@@H]1[SiH3]